Computed reaction enthalpies from bond strengths (isolated molecules, 298.15 K, bond dissociation enthalpies in kcal/mol, from a machine-learned potential, ±0.4 kcal/mol):

NC(=O)C[SiH3] + hydrogen bromide, Br -> NC(=O)C[SiH2]Br + hydrogen, [H][H]
Broken: Si-H in NC(=O)C[SiH3] 92.7, Br-H in hydrogen bromide, Br 87.2
Formed: Si-Br in NC(=O)C[SiH2]Br 97.1, H-H in hydrogen, [H][H] 104.1
ΔH = 179.9 - 201.2 = -21.3 kcal/mol